Distorted molecules: computed positions (Å), relaxed positions (Å), forces (kJ/mol/Å, ±0.9) and work on the way back, half of force times distance (kJ/mol); atoms in the order of the SMILES, hydrogens last

**CC(C)CNC(=O)CCl**

Positions:
C1 1.121 -0.932 1.465
C2 -0.398 -0.503 1.134
C3 -1.195 -0.403 2.511
C4 -0.340 0.816 0.400
N5 0.285 0.902 -0.813
C6 -0.406 0.227 -2.124
O7 -1.635 -0.131 -1.868
C8 0.434 0.387 -3.285
Cl9 2.077 0.710 -3.275
H10 1.720 -1.041 0.506
H11 1.222 -1.908 1.902
H12 1.685 -0.071 2.044
H13 -0.735 -1.189 0.428
H14 -2.254 -0.226 2.290
H15 -1.189 -1.382 2.902
H16 -0.691 0.295 3.222
H17 -1.400 1.206 0.238
H18 0.146 1.660 1.121
H19 1.130 1.124 -1.050
H20 0.276 -0.781 -3.662
H21 -0.222 0.937 -4.007

Relaxed positions:
C1 1.165 -0.859 1.432
C2 -0.288 -0.499 1.150
C3 -1.093 -0.425 2.439
C4 -0.398 0.829 0.408
N5 0.240 0.815 -0.894
C6 -0.403 0.335 -1.971
O7 -1.553 -0.072 -1.963
C8 0.338 0.319 -3.298
Cl9 2.058 0.789 -3.233
H10 1.749 -0.922 0.515
H11 1.235 -1.821 1.938
H12 1.624 -0.108 2.079
H13 -0.726 -1.264 0.504
H14 -2.139 -0.190 2.239
H15 -1.057 -1.372 2.976
H16 -0.693 0.347 3.099
H17 -1.446 1.079 0.256
H18 0.063 1.623 0.998
H19 1.201 1.084 -0.998
H20 0.286 -0.687 -3.700
H21 -0.164 1.003 -3.975

Forces:
C1 50.0 204.0 -123.0
C2 292.3 101.8 256.0
C3 57.5 35.8 -213.1
C4 -158.2 330.5 323.5
N5 -603.0 -385.5 -527.5
C6 -366.5 220.5 906.6
O7 539.3 90.1 -271.7
C8 -371.6 -448.0 -342.5
Cl9 139.2 75.5 37.9
H10 -78.8 31.8 79.4
H11 -16.5 -16.1 74.6
H12 -119.8 -180.7 -69.5
H13 -116.1 -147.2 -71.3
H14 26.7 64.3 30.9
H15 21.2 -109.2 80.3
H16 -68.1 -38.9 -71.5
H17 98.5 -59.1 34.1
H18 -90.5 -181.4 -139.9
H19 594.3 158.0 -46.7
H20 61.6 257.0 25.0
H21 108.4 -3.3 28.5

Work:
C1 10.6
C2 18.3
C3 10.2
C4 8.0
N5 51.7
C6 80.7
O7 37.7
C8 35.3
Cl9 2.5
H10 1.1
H11 0.5
H12 5.8
H13 2.3
H14 1.9
H15 3.8
H16 3.5
H17 1.8
H18 15.7
H19 16.7
H20 11.9
H21 3.5

Sum of the work: 323.5 kJ/mol. Energy above the relaxed shape: 358.3 kJ/mol

**C=C(C)C1=C[C@@H]2C=CC[C@H]1C2**

Positions:
C1 -0.646 0.192 -2.776
C2 0.338 -0.318 -1.869
C3 1.361 -1.314 -2.239
C4 0.403 0.124 -0.561
C5 1.339 -0.283 0.462
C6 1.035 0.313 1.839
C7 -0.089 -0.473 2.375
C8 -1.412 -0.365 1.875
C9 -1.742 0.348 0.685
C10 -0.532 1.105 0.181
C11 0.194 1.666 1.431
H12 -0.719 -0.312 -3.769
H13 -1.299 0.841 -2.293
H14 1.222 -1.552 -3.308
H15 1.297 -2.332 -1.704
H16 2.437 -1.035 -2.103
H17 1.934 -1.094 0.335
H18 1.777 0.495 2.550
H19 0.069 -1.006 3.313
H20 -2.157 -1.083 2.377
H21 -2.481 1.029 0.962
H22 -2.217 -0.462 -0.038
H23 -0.865 1.893 -0.373
H24 0.988 2.341 0.909
H25 -0.359 1.975 2.091

Relaxed positions:
C1 -0.613 0.032 -2.700
C2 0.347 -0.388 -1.862
C3 1.383 -1.381 -2.303
C4 0.424 0.093 -0.486
C5 1.283 -0.328 0.461
C6 0.937 0.320 1.789
C7 -0.152 -0.509 2.443
C8 -1.387 -0.497 1.934
C9 -1.759 0.325 0.725
C10 -0.549 1.079 0.140
C11 0.292 1.625 1.300
H12 -0.660 -0.334 -3.717
H13 -1.370 0.739 -2.392
H14 1.246 -1.643 -3.349
H15 1.322 -2.293 -1.708
H16 2.387 -0.977 -2.174
H17 2.031 -1.098 0.344
H18 1.787 0.462 2.453
H19 0.088 -1.127 3.300
H20 -2.166 -1.100 2.383
H21 -2.533 1.044 1.008
H22 -2.203 -0.323 -0.035
H23 -0.880 1.853 -0.551
H24 1.049 2.313 0.928
H25 -0.304 2.113 2.071

Forces:
C1 358.7 -323.4 130.2
C2 -186.3 62.6 -293.8
C3 101.4 -231.6 -98.7
C4 203.0 142.8 606.5
C5 -330.5 271.2 -162.1
C6 -296.9 158.6 -247.3
C7 -340.2 -55.7 62.0
C8 284.4 -354.6 383.7
C9 -64.0 -199.0 -220.2
C10 23.2 -176.1 67.7
C11 912.1 -425.0 -938.8
H12 -23.0 99.5 88.7
H13 -140.2 107.7 -14.7
H14 25.9 -0.6 32.2
H15 -30.3 153.2 -48.5
H16 -98.6 28.5 -2.0
H17 192.5 -207.4 -27.3
H18 140.9 5.1 66.6
H19 -17.3 -20.2 -32.4
H20 95.2 138.7 -80.4
H21 -160.2 121.0 -0.6
H22 88.5 183.0 85.6
H23 -72.8 202.8 -183.5
H24 -139.3 -32.2 156.9
H25 -526.4 351.1 670.1

Work:
C1 36.7
C2 -4.1
C3 12.0
C4 22.7
C5 3.2
C6 21.3
C7 13.8
C8 38.3
C9 -1.6
C10 0.7
C11 114.9
H12 0.5
H13 0.2
H14 -0.3
H15 2.7
H16 3.4
H17 9.6
H18 -2.6
H19 1.3
H20 -1.8
H21 5.1
H22 13.5
H23 12.8
H24 -2.3
H25 3.0

Sum of the work: 303.0 kJ/mol. Energy above the relaxed shape: 300.0 kJ/mol

**Cc1cc(-c2ccc(C#N)cc2)n[nH]1**

Positions:
C1 -0.967 -3.186 -2.660
C2 -0.410 -2.238 -1.647
C3 -0.809 -1.102 -1.358
C4 0.135 -0.657 -0.236
C5 0.171 0.512 0.452
C6 -0.560 1.581 0.219
C7 -0.637 2.809 0.871
C8 0.367 2.987 1.886
C9 0.554 4.140 2.678
N10 0.480 5.271 3.376
C11 1.199 1.779 2.172
C12 1.238 0.730 1.555
N13 0.981 -1.814 0.087
N14 0.628 -2.692 -0.773
H15 -0.120 -3.608 -3.345
H16 -1.360 -4.155 -2.276
H17 -1.783 -2.840 -3.243
H18 -1.593 -0.379 -1.912
H19 -1.342 1.529 -0.677
H20 -1.162 3.649 0.562
H21 1.834 1.995 3.079
H22 1.845 -0.258 1.858
H23 0.997 -3.564 -0.691

Relaxed positions:
C1 -0.934 -3.285 -2.695
C2 -0.400 -2.363 -1.656
C3 -0.717 -1.065 -1.327
C4 0.132 -0.735 -0.243
C5 0.221 0.524 0.501
C6 -0.598 1.606 0.172
C7 -0.520 2.797 0.877
C8 0.389 2.919 1.929
C9 0.472 4.148 2.662
N10 0.535 5.143 3.251
C11 1.215 1.843 2.266
C12 1.129 0.659 1.557
N13 0.921 -1.761 0.074
N14 0.578 -2.726 -0.793
H15 -0.148 -3.616 -3.373
H16 -1.388 -4.168 -2.244
H17 -1.694 -2.777 -3.280
H18 -1.458 -0.452 -1.808
H19 -1.306 1.520 -0.641
H20 -1.156 3.631 0.620
H21 1.916 1.945 3.082
H22 1.762 -0.179 1.809
H23 1.049 -3.610 -0.742

Forces:
C1 208.9 -270.0 -70.7
C2 192.3 -910.9 -187.9
C3 -125.8 984.2 277.8
C4 17.9 -608.4 -206.4
C5 452.6 119.6 412.7
C6 -518.7 203.3 -394.8
C7 411.1 -33.5 259.7
C8 -77.4 -238.6 -114.8
C9 -119.2 884.1 516.0
N10 79.0 -872.6 -535.1
C11 65.4 1049.4 660.0
C12 -123.2 -1119.9 -567.0
N13 -182.9 525.8 57.0
N14 -300.6 222.4 -255.3
H15 -137.8 112.3 78.5
H16 24.2 72.2 53.1
H17 -33.3 88.4 -55.1
H18 195.6 -208.0 145.6
H19 157.8 -14.1 179.9
H20 -126.2 93.3 -61.9
H21 -38.1 -58.6 -107.1
H22 -120.8 256.2 -73.1
H23 99.1 -276.4 -11.1

Work:
C1 18.0
C2 58.7
C3 16.7
C4 24.4
C5 22.1
C6 21.7
C7 25.0
C8 4.8
C9 4.3
N10 91.5
C11 65.1
C12 45.9
N13 19.1
N14 6.3
H15 0.4
H16 0.0
H17 2.3
H18 28.4
H19 6.1
H20 -3.0
H21 -0.3
H22 16.9
H23 9.2

Sum of the work: 483.8 kJ/mol. Energy above the relaxed shape: 503.7 kJ/mol

**O=[N+]([O-])c1ccc([C@@H]2C[C@@H]2OC(F)(F)F)cc1**

Positions:
O1 0.562 -4.640 -0.520
N2 -0.457 -4.011 -0.768
O3 -1.538 -4.511 -1.040
C4 -0.036 -2.769 -0.644
C5 -1.502 -1.804 -1.048
C6 -1.408 -0.421 -1.020
C7 -0.210 0.219 -0.692
C8 -0.191 1.700 -0.676
C9 1.092 2.493 -0.808
C10 0.374 2.487 0.486
O11 1.027 1.794 1.525
C12 0.247 1.502 2.584
F13 -0.219 2.603 3.181
F14 0.979 0.834 3.454
F15 -0.812 0.762 2.258
C16 0.907 -0.564 -0.383
C17 0.830 -1.949 -0.403
H18 -2.421 -2.306 -1.304
H19 -2.279 0.174 -1.259
H20 -1.068 2.151 -1.118
H21 2.010 1.927 -0.846
H22 1.078 3.397 -1.397
H23 -0.152 3.371 0.817
H24 1.843 -0.099 -0.115
H25 1.683 -2.564 -0.167

Relaxed positions:
O1 0.562 -4.640 -0.520
N2 -0.457 -4.011 -0.768
O3 -1.538 -4.511 -1.040
C4 -0.374 -2.546 -0.738
C5 -1.502 -1.804 -1.048
C6 -1.408 -0.421 -1.020
C7 -0.210 0.219 -0.692
C8 -0.191 1.700 -0.676
C9 1.092 2.493 -0.808
C10 0.374 2.487 0.486
O11 1.027 1.794 1.525
C12 0.247 1.502 2.584
F13 -0.219 2.603 3.181
F14 0.979 0.834 3.454
F15 -0.812 0.762 2.258
C16 0.907 -0.564 -0.383
C17 0.830 -1.949 -0.403
H18 -2.421 -2.306 -1.304
H19 -2.279 0.174 -1.259
H20 -1.068 2.151 -1.118
H21 2.010 1.927 -0.846
H22 1.078 3.397 -1.397
H23 -0.152 3.371 0.817
H24 1.843 -0.099 -0.115
H25 1.683 -2.564 -0.167

Forces:
O1 136.1 -325.6 27.8
N2 136.2 -409.6 40.2
O3 18.3 97.6 3.7
C4 -1575.3 463.1 -427.9
C5 274.4 -29.8 76.4
C6 -76.1 -210.3 -21.5
C7 171.7 -7.4 46.8
C8 -0.7 -9.0 -4.3
C9 -1.8 2.4 4.1
C10 6.0 2.9 2.6
O11 -2.0 3.3 -2.0
C12 1.1 -2.3 0.1
F13 -0.6 2.1 0.6
F14 0.3 -0.8 -0.1
F15 -0.6 0.0 -0.4
C16 -110.3 161.8 -32.0
C17 887.3 218.3 246.4
H18 2.4 -11.8 0.8
H19 -8.6 4.6 -2.0
H20 -1.5 -0.1 -0.5
H21 0.7 -2.0 -0.2
H22 -1.0 -1.0 0.4
H23 -0.4 -2.1 0.0
H24 -3.9 -13.3 -0.7
H25 148.5 68.9 41.6

Work:
O1 0.0
N2 0.0
O3 0.0
C4 338.0
C5 0.0
C6 0.0
C7 0.0
C8 0.0
C9 0.0
C10 0.0
O11 0.0
C12 0.0
F13 0.0
F14 0.0
F15 0.0
C16 0.0
C17 0.0
H18 0.0
H19 0.0
H20 0.0
H21 0.0
H22 0.0
H23 0.0
H24 0.0
H25 0.0

Sum of the work: 338.0 kJ/mol. Energy above the relaxed shape: 415.4 kJ/mol

**N[C@@H](C(=O)NCC(=O)O)c1ccncc1**

Positions:
N1 2.008 -0.101 -0.864
C2 0.731 0.503 -1.226
C3 -0.095 -0.556 -0.925
O4 -1.464 -0.352 -1.699
N5 -0.170 -1.540 -0.274
C6 -1.188 -2.519 -0.015
C7 -0.616 -3.623 0.828
O8 0.516 -3.669 1.234
O9 -1.536 -4.565 1.082
C10 0.401 1.667 -0.319
C11 0.989 1.824 0.931
C12 0.608 2.908 1.717
N13 -0.297 3.816 1.350
C14 -0.860 3.647 0.150
C15 -0.550 2.605 -0.712
H16 2.723 0.611 -0.799
H17 2.300 -0.752 -1.582
H18 0.685 0.859 -2.259
H19 0.725 -1.616 0.184
H20 -1.575 -2.939 -0.944
H21 -2.044 -2.086 0.507
H22 -1.105 -5.234 1.628
H23 1.720 1.119 1.297
H24 1.055 3.051 2.693
H25 -1.597 4.387 -0.137
H26 -1.048 2.512 -1.666

Relaxed positions:
N1 2.008 -0.101 -0.864
C2 0.731 0.503 -1.226
C3 -0.411 -0.510 -1.104
O4 -1.464 -0.352 -1.699
N5 -0.170 -1.540 -0.274
C6 -1.188 -2.519 -0.015
C7 -0.616 -3.623 0.828
O8 0.516 -3.669 1.234
O9 -1.536 -4.565 1.082
C10 0.401 1.667 -0.319
C11 0.989 1.824 0.931
C12 0.608 2.908 1.717
N13 -0.297 3.816 1.350
C14 -0.860 3.647 0.150
C15 -0.550 2.605 -0.712
H16 2.723 0.611 -0.799
H17 2.300 -0.752 -1.582
H18 0.685 0.859 -2.259
H19 0.725 -1.616 0.184
H20 -1.575 -2.939 -0.944
H21 -2.044 -2.086 0.507
H22 -1.105 -5.234 1.628
H23 1.720 1.119 1.297
H24 1.055 3.051 2.693
H25 -1.597 4.387 -0.137
H26 -1.048 2.512 -1.666

Forces:
N1 176.1 67.0 16.5
C2 337.2 157.1 42.1
C3 -1357.2 571.2 -1016.1
O4 526.9 -55.2 279.8
N5 307.1 -632.2 592.5
C6 -52.7 10.5 -35.0
C7 28.1 -8.9 16.4
O8 -3.1 0.7 -2.2
O9 -0.6 15.5 -9.5
C10 -12.0 33.6 23.9
C11 -0.6 -4.2 -5.5
C12 -2.2 4.4 0.5
N13 3.5 -5.1 4.1
C14 2.4 2.3 -3.2
C15 5.9 -6.8 -6.8
H16 23.4 -9.4 2.2
H17 0.6 5.4 -5.0
H18 -42.5 -44.1 12.9
H19 42.3 -129.6 108.0
H20 5.2 20.6 -5.2
H21 9.9 16.5 -14.3
H22 1.1 0.2 0.1
H23 2.5 -0.7 1.9
H24 0.9 -0.2 0.9
H25 1.3 -1.8 0.1
H26 -3.6 -6.9 0.5

Work:
N1 0.0
C2 0.0
C3 318.5
O4 0.0
N5 0.0
C6 0.0
C7 0.0
O8 0.0
O9 0.0
C10 0.0
C11 0.0
C12 0.0
N13 0.0
C14 0.0
C15 0.0
H16 0.0
H17 0.0
H18 0.0
H19 0.0
H20 0.0
H21 0.0
H22 0.0
H23 0.0
H24 0.0
H25 0.0
H26 0.0

Sum of the work: 318.5 kJ/mol. Energy above the relaxed shape: 388.0 kJ/mol